**Computed bonds broken and formed (gas phase, 298.15 K, bond dissociation enthalpies in kJ/mol, ±2 kJ/mol)**

CS(=O)CC(=O)CO + C (methane) -> CCO (ethanol) + CS(=O)CC=O; broken C-C in CS(=O)CC(=O)CO 359, C-H in C (methane) 438; formed C-C in CCO (ethanol) 364, C-H in CS(=O)CC=O 373; ΔH 797 - 737 = 60 kJ/mol